Interaction energies (computed, isolated molecules, molecules kept rigid in the shapes that they have in contact, zero with the same shapes far apart, machine-learned potential, ±0.4 kJ/mol):

ClCC1=CCC1 and ethanol, CCO, Cl···H

distance (Å)	energy (kJ/mol)
2.04	-10
2.24	-19
2.44	-21
2.64	-20
2.84	-18
3.14	-14
3.44	-11
3.94	-7
4.44	-5
5.44	-2
6.44	-1
8.44	0

C[C@@H](F)C(=O)O and ammonia, N, H···N

distance (Å)	energy (kJ/mol)
1.35	-18
1.55	-48
1.75	-55
1.95	-51
2.15	-44
2.45	-33
2.75	-24
3.25	-14
3.75	-8
4.75	-3
5.75	-2
7.75	0

C=C/C=C/Cl and OC=O, C···H

distance (Å)	energy (kJ/mol)
1.91	-10
2.11	-20
2.31	-22
2.51	-21
2.71	-18
3.01	-14
3.31	-10
3.81	-6
4.31	-4
5.31	-1
6.31	-1
8.31	0

pyrrole, c1cc[nH]c1 and N-methylacetamide, CNC(C)=O, H···O

distance (Å)	energy (kJ/mol)
1.51	-16
1.71	-34
1.91	-38
2.11	-36
2.31	-31
2.61	-24
2.91	-19
3.41	-12
3.91	-8
4.91	-4
5.91	-2
7.91	-1